Geometry and vibrations, calculated (isolated molecules, Å, at the energy minimum)

CC(=O)N[C@H]1C[C@H]([Si](C)(C)C)CC[C@H]2CSC[C@H]21, C14H27NOSSi

45
C14H27NOSSi
H -0.0195 2.3066 4.7204
H -2.5215 -0.9602 -1.4683
H -2.0826 0.7210 1.8514
H -0.7140 -1.0709 3.6540
H -1.6443 -0.7728 1.0687
H -2.1049 1.8601 -0.4139
C 1.1816 -2.6797 -2.4096
H -0.0738 1.7811 0.6143
C 0.8637 -0.1065 0.1676
C -0.1161 1.2560 -2.4010
O 0.0942 -3.2283 -2.4855
H 2.9540 0.6174 2.2212
H -0.6538 -0.7429 -2.8832
H -2.9116 0.0950 -3.5654
H 0.8858 -1.5649 3.1035
C 2.4033 -3.2275 -3.1055
H 2.2706 -1.1070 -1.6882
H -0.3492 -1.7060 -0.6016
H 2.4963 2.3207 2.2559
Si 0.5427 0.8811 2.7797
N 1.3647 -1.5399 -1.6950
H 0.1682 1.8659 -1.5452
C 0.3363 -0.7769 3.6207
H 2.5411 -4.2606 -2.7967
C -2.7235 0.7716 -2.7341
H 3.3087 -2.6627 -2.8924
C 0.2625 -0.8929 -0.9956
C -0.0972 0.7577 1.0084
C -2.0827 0.0378 -1.5574
H 0.7024 -0.7398 4.6478
H 1.6634 0.5361 -0.2149
H 1.3597 -0.8527 0.7978
H -0.3580 3.1522 3.2125
H -3.4057 0.7465 -0.0581
H -1.4744 1.9241 3.8080
C -1.5697 0.3148 0.9753
H 0.7290 1.1931 -3.0839
H 2.7474 1.4425 3.7627
S -1.5197 2.0461 -3.2566
H -3.6536 1.2665 -2.4599
C 2.3516 1.3578 2.7493
C -2.3324 0.8009 -0.2582
C -0.4198 2.1843 3.7126
H 2.2215 -3.2222 -4.1781
C -0.6205 -0.1224 -1.9836

Frequencies (harmonic, cm-1): 30, 36, 45, 57, 68, 72, 100, 110, 138, 147, 153, 163, 165, 176, 185, 203, 213, 218, 244, 271, 285, 291, 310, 346, 389, 408, 433, 456, 497, 547, 584, 605, 626, 644, 672, 677, 697, 698, 710, 729, 758, 763, 786, 786, 846, 859, 863, 871, 882, 915, 931, 945, 963, 977, 1005, 1019, 1044, 1056, 1060, 1066, 1103, 1104, 1119, 1142, 1162, 1179, 1194, 1227, 1237, 1256, 1267, 1280, 1288, 1288, 1290, 1296, 1312, 1331, 1348, 1350, 1368, 1372, 1382, 1404, 1411, 1413, 1428, 1458, 1460, 1461, 1471, 1472, 1477, 1480, 1490, 1493, 1494, 1496, 1498, 1505, 1540, 1737, 2991, 3000, 3014, 3018, 3025, 3026, 3027, 3031, 3036, 3041, 3054, 3056, 3060, 3065, 3066, 3071, 3105, 3107, 3108, 3109, 3110, 3113, 3116, 3119, 3140, 3147, 3645
Zero-point energy: 1030.5 kJ/mol
Entropy at 298.15 K (vibrations below 60 cm^-1 counted as 60): 648.3 J/(mol K)
Rotational constants (GHz): 0.395, 0.239, 0.177

CC(=O)N[C@H]1C[C@H]([Si](C)(C)C)CC[C@H]2CSC[C@@H]21, C14H27NOSSi

45
C14H27NOSSi
H 3.0739 -1.8189 -1.7872
S -3.9474 2.3503 -0.7209
H -1.3582 -0.3100 -3.2090
C 0.4794 -0.1093 0.7297
H -2.7085 2.4981 1.3265
H -1.9703 -1.1956 -1.8284
C -1.2905 -0.3885 -2.1207
O 0.6742 3.9122 0.4207
C 0.1240 -0.8072 -1.7247
Si 1.5061 -2.6163 -0.0333
C -0.1898 1.2314 0.4203
C 3.1445 -2.0322 -0.7196
H 0.3656 5.0619 2.7548
H 3.4899 -1.1248 -0.2216
C 1.6909 -3.0132 1.7855
H -1.8329 3.2718 -0.0035
C 0.7452 4.0456 2.8058
H -1.2499 1.7507 -1.9883
H 0.4156 -1.6282 -2.3856
H -2.1515 0.2875 0.5099
C -3.2832 1.0974 -1.8608
H 1.8229 4.0967 2.9497
C 0.9506 -4.1503 -0.9465
H 0.7370 -3.3105 2.2250
H 0.1521 -0.4326 1.7239
H -3.8197 0.1602 -1.7119
H 0.3457 1.7375 -0.3842
H 1.6926 -4.9445 -0.8509
H 2.3929 -3.8356 1.9318
H 0.0086 -4.5272 -0.5449
C -1.6624 1.1189 -0.0124
H 0.3001 3.5310 3.6551
H 3.9131 -2.7948 -0.5845
H -3.4299 1.4200 -2.8898
C -2.4314 2.4062 0.2793
H 2.0657 -2.1560 2.3465
H 0.8372 -0.0012 -1.9209
H -0.1082 1.6871 2.4956
H -0.7459 -1.7112 0.0012
C -1.8018 0.9217 -1.5296
N 0.0027 2.0873 1.5809
H 1.5524 0.0913 0.8152
C 0.4720 3.3602 1.4891
C 0.2189 -1.2557 -0.2561
H 0.8077 -3.9612 -2.0111

Frequencies (harmonic, cm-1): 30, 34, 44, 58, 65, 68, 82, 101, 122, 142, 145, 154, 165, 175, 181, 200, 215, 229, 255, 265, 287, 302, 313, 345, 414, 436, 440, 463, 482, 515, 537, 564, 621, 634, 660, 676, 695, 698, 718, 760, 762, 773, 775, 796, 850, 858, 862, 875, 892, 906, 925, 941, 964, 1002, 1016, 1041, 1049, 1058, 1066, 1086, 1106, 1115, 1134, 1142, 1154, 1170, 1189, 1233, 1240, 1251, 1264, 1279, 1287, 1289, 1296, 1304, 1321, 1322, 1340, 1352, 1362, 1380, 1384, 1392, 1404, 1407, 1420, 1458, 1460, 1460, 1471, 1471, 1477, 1478, 1486, 1489, 1495, 1497, 1498, 1503, 1546, 1742, 2987, 2998, 2999, 3006, 3013, 3017, 3025, 3026, 3027, 3039, 3051, 3053, 3056, 3059, 3065, 3080, 3106, 3107, 3108, 3109, 3110, 3110, 3112, 3127, 3135, 3156, 3637
Zero-point energy: 1029.8 kJ/mol
Entropy at 298.15 K (vibrations below 60 cm^-1 counted as 60): 653.3 J/(mol K)
Rotational constants (GHz): 0.432, 0.218, 0.163

CC(=O)N[C@H]1C[C@H]([Si](C)(C)C)CC[C@@H]2CSC[C@H]21, C14H27NOSSi

45
C14H27NOSSi
H 0.5659 1.9215 -4.5163
H -0.8135 -0.1994 2.5808
C -1.4970 -0.4742 0.5815
S -0.6097 -2.8487 3.2755
H 0.9180 3.5041 -0.5513
H 1.7061 -2.9214 2.6475
H 3.3315 0.6897 -2.6802
C -1.8403 1.9261 3.5037
C 1.0911 -1.1291 -1.2923
C 0.7630 -3.0342 2.1159
H -1.5695 2.9752 3.4135
C 1.4238 -2.1039 -0.1541
C 2.9303 1.6267 -2.2926
H -2.5793 -0.5227 0.4265
C 0.5383 -1.9446 1.0739
H -1.1528 -2.4245 -0.1870
H 3.4125 1.8266 -1.3342
H 1.9794 -1.0455 -1.9231
H -1.4022 -0.1594 -1.5216
H 0.3196 -1.5670 -1.9314
H 0.6106 0.2036 -4.1277
H 3.2266 2.4194 -2.9817
H 0.7294 -4.0289 1.6666
H -1.0773 1.4024 4.0756
C 0.2881 1.1809 -3.7646
H -2.6207 -2.0992 2.2046
C 0.5909 0.2610 -0.8529
H 0.8077 -1.0025 1.5544
C -0.9299 0.2714 -0.6322
H 2.4615 -1.9591 0.1569
C -2.0362 1.3581 2.1191
H 0.7975 4.0376 -2.2263
Si 1.0672 1.5842 -2.1124
H 1.3517 -3.1306 -0.5253
H -2.0579 -3.6337 1.5349
H 1.0944 0.5591 0.0766
H -1.3069 1.2915 -0.5526
H -0.5970 3.3129 -1.4298
C 0.4878 3.2610 -1.5247
H -2.7884 1.8726 4.0348
N -1.2847 0.2651 1.8207
O -2.8139 1.8559 1.3210
C -0.9739 -1.9010 0.7557
C -1.7411 -2.6479 1.8717
H -0.8007 1.1710 -3.6970

Frequencies (harmonic, cm-1): 22, 34, 45, 48, 72, 90, 95, 120, 124, 142, 158, 162, 166, 171, 189, 203, 205, 217, 232, 268, 283, 304, 326, 372, 415, 431, 443, 482, 510, 529, 609, 620, 632, 634, 677, 680, 696, 699, 728, 738, 759, 766, 775, 801, 834, 856, 859, 870, 884, 892, 904, 936, 973, 984, 1006, 1018, 1039, 1054, 1060, 1080, 1094, 1106, 1130, 1153, 1160, 1176, 1187, 1221, 1236, 1257, 1271, 1279, 1285, 1288, 1295, 1296, 1302, 1332, 1336, 1349, 1360, 1376, 1387, 1396, 1404, 1409, 1417, 1458, 1460, 1461, 1470, 1473, 1477, 1478, 1481, 1485, 1489, 1494, 1496, 1507, 1548, 1740, 2988, 3012, 3014, 3024, 3025, 3025, 3025, 3027, 3038, 3038, 3046, 3056, 3057, 3062, 3072, 3091, 3103, 3105, 3107, 3109, 3111, 3115, 3117, 3118, 3141, 3146, 3584
Zero-point energy: 1030.5 kJ/mol
Entropy at 298.15 K (vibrations below 60 cm^-1 counted as 60): 644.2 J/(mol K)
Rotational constants (GHz): 0.466, 0.238, 0.181

CC(=O)N[C@H]1C[C@H]([Si](C)(C)C)CC[C@@H]2CSC[C@@H]21, C14H27NOSSi

45
C14H27NOSSi
H -0.1639 1.9373 0.3015
C -1.7643 -0.6758 -2.4051
H 4.0630 -0.0160 -2.1696
C -0.8364 -1.8108 3.3332
H -1.2278 -2.6502 -3.1567
C -0.0015 0.8049 -1.5319
H 3.2840 0.7490 1.2044
C 1.5106 0.9177 -1.7461
Si -1.4470 -0.5775 2.0655
H 0.0522 -1.0681 0.2456
C -0.0655 -0.1626 0.8538
H -2.5818 -2.2851 0.6822
H -0.4654 -2.7199 2.8563
C -1.9968 0.9858 2.9323
H -2.6392 -2.5809 -2.0862
H -1.5841 1.0351 -0.1610
H 1.7219 0.4461 -2.7121
H -1.1731 1.4475 3.4797
C 2.4651 0.2691 -0.7226
C -2.8702 -1.3213 1.1081
O -2.6100 0.1976 -2.2994
S 3.7785 2.3528 -1.7803
H 1.5561 2.9943 -1.0783
C 1.9599 2.3728 -1.8771
H 1.1097 0.7190 2.4544
H 1.6488 2.7925 -2.8310
H -2.7912 0.7742 3.6498
H -2.7715 -1.9857 -3.7368
H -0.0286 -1.3973 3.9386
H 1.6783 -0.8406 1.9117
H -1.6435 -2.0983 4.0093
H -3.1939 -0.6771 0.2884
H 2.3362 -0.8189 -0.7055
C 2.3179 0.8194 0.6997
C -2.1044 -2.0660 -2.8832
C 3.8435 0.5940 -1.2941
H 0.1832 -1.2284 -2.1599
C -0.4969 0.9719 -0.0888
H 4.6383 0.4621 -0.5631
H -2.3792 1.7200 2.2217
H -0.4829 1.5800 -2.1329
C 1.2706 0.1100 1.5587
H -3.7301 -1.4942 1.7575
H 2.0943 1.8857 0.6520
N -0.4626 -0.4641 -2.0827

Frequencies (harmonic, cm-1): 35, 49, 54, 67, 77, 86, 92, 111, 137, 147, 161, 168, 176, 182, 188, 205, 211, 223, 257, 270, 290, 308, 334, 346, 392, 401, 438, 468, 501, 555, 594, 614, 629, 660, 663, 679, 699, 700, 713, 744, 759, 762, 788, 827, 839, 856, 862, 870, 881, 889, 921, 935, 959, 977, 993, 1012, 1026, 1059, 1062, 1074, 1076, 1104, 1127, 1134, 1153, 1181, 1204, 1213, 1242, 1248, 1250, 1272, 1281, 1286, 1290, 1296, 1309, 1316, 1339, 1351, 1354, 1375, 1386, 1399, 1402, 1412, 1415, 1458, 1460, 1463, 1470, 1471, 1476, 1480, 1485, 1493, 1495, 1496, 1499, 1516, 1540, 1738, 2994, 3006, 3007, 3015, 3018, 3024, 3025, 3034, 3043, 3047, 3050, 3052, 3059, 3061, 3077, 3089, 3098, 3104, 3106, 3108, 3109, 3111, 3118, 3120, 3130, 3155, 3650
Zero-point energy: 1030.8 kJ/mol
Entropy at 298.15 K (vibrations below 60 cm^-1 counted as 60): 641.1 J/(mol K)
Rotational constants (GHz): 0.451, 0.243, 0.183

CC(=O)N[C@H]1C[C@H]([Si](C)(C)CB(O)O)[C@H]1N, C9H21BN2O3Si

37
C9H21BN2O3Si
B -2.2821 -1.8610 1.7798
C 0.2760 -3.1422 0.0832
H -0.7024 -2.1677 3.2653
H -0.8764 -0.4773 2.7870
H 0.8123 0.7411 0.8583
H 2.1543 -2.7876 2.7334
H 2.3317 -1.0361 2.8041
H -0.4095 5.2871 -1.9186
H -0.6283 -3.0287 -0.5176
C 1.6090 0.0135 -1.0233
H 0.9700 4.9036 -2.9430
H -2.5279 -0.2268 0.6761
C -0.5009 0.2799 -0.7798
H -2.1447 1.4491 -0.9740
H -0.9389 -0.6058 -1.2446
C 0.4576 4.6416 -2.0182
Si 0.5371 -1.6790 1.2165
H -3.6496 -3.2089 1.6110
C 2.1555 -1.8775 2.1318
H 1.7577 -0.9380 -1.5321
O -2.8212 -3.0860 2.0799
H 2.9978 -1.9368 1.4400
O -2.9700 -1.0641 0.9225
H -1.1718 1.8862 0.2467
O -1.0433 2.8988 -2.6879
H 2.5826 0.4714 -0.8492
C -0.0113 3.2118 -2.1176
H 0.3889 0.6865 -2.8162
C 0.5595 0.8693 -1.7563
H 1.1375 4.8039 -1.1841
C 0.6407 -0.1107 0.1889
H 1.1191 -3.2836 -0.5954
H 1.6894 2.5742 -1.1855
N -1.5686 1.0813 -0.2240
H 0.1619 -4.0564 0.6677
N 0.7969 2.2811 -1.5410
C -0.8891 -1.5064 2.4163

Frequencies (harmonic, cm-1): 35, 42, 58, 71, 73, 80, 107, 114, 124, 152, 154, 168, 169, 187, 196, 209, 267, 280, 298, 328, 346, 390, 404, 425, 436, 470, 545, 556, 579, 627, 640, 659, 674, 690, 698, 726, 745, 788, 802, 821, 843, 854, 874, 890, 934, 946, 964, 968, 1001, 1020, 1023, 1028, 1047, 1060, 1083, 1088, 1135, 1176, 1196, 1209, 1233, 1246, 1271, 1287, 1289, 1293, 1300, 1310, 1364, 1385, 1406, 1421, 1428, 1434, 1459, 1463, 1469, 1472, 1476, 1490, 1496, 1532, 1664, 1742, 3004, 3022, 3024, 3031, 3054, 3055, 3057, 3083, 3089, 3104, 3105, 3108, 3109, 3113, 3130, 3162, 3440, 3482, 3559, 3639, 3850
Zero-point energy: 817.2 kJ/mol
Entropy at 298.15 K (vibrations below 60 cm^-1 counted as 60): 610.8 J/(mol K)
Rotational constants (GHz): 0.771, 0.260, 0.218

CC(=O)N[C@H]1C[C@H]([Si](C)(C)CB(O)O)[C@@H]1N, C9H21BN2O3Si

37
C9H21BN2O3Si
H -3.9141 3.8506 -1.6820
C 3.2863 -0.2711 1.5265
H -0.2464 1.9610 2.1812
N -1.1564 -0.9935 -0.5132
C -2.8666 2.2315 -0.8011
H 1.1407 2.1180 1.0863
H 3.3760 0.8117 1.6317
C 0.2311 1.5537 1.2885
C 1.7183 -2.6098 0.4030
C -3.9431 3.2859 -0.7526
H 1.7945 -2.7106 -2.2476
H -1.8451 -0.6438 -1.1714
O 1.0444 -3.2557 -2.0132
O -2.8859 1.3242 -1.6203
B 0.7841 -3.2664 -0.6674
H -4.9093 2.7918 -0.6932
H 2.1802 1.0561 -1.2093
H -1.4697 -1.8937 -0.1734
H 4.2138 -0.6374 1.0826
H 3.2079 -0.6975 2.5280
H 0.2755 -0.4199 2.3505
Si 1.8082 -0.7386 0.4729
H 1.2445 -0.2752 -1.8998
H 3.0003 -0.4245 -1.6695
H -1.8755 -0.0532 1.2771
H -1.9063 3.0796 0.7936
C 0.3119 -0.0026 1.3416
N -1.8715 2.3457 0.1100
C -0.7737 1.4097 0.1384
H 1.4627 -2.9747 1.4007
H 2.7476 -2.9345 0.2076
H -0.7741 -4.3450 -1.0252
H -0.2767 1.3999 -0.8323
C 2.0757 -0.0303 -1.2390
O -0.3199 -3.9716 -0.2661
C -1.0360 -0.0411 0.5714
H -3.8335 3.9712 0.0852

Frequencies (harmonic, cm-1): 32, 36, 49, 60, 64, 85, 105, 114, 124, 152, 161, 171, 176, 197, 211, 223, 239, 274, 291, 335, 338, 376, 385, 401, 438, 479, 491, 525, 553, 593, 614, 632, 638, 662, 688, 697, 718, 729, 772, 800, 824, 829, 846, 861, 924, 937, 944, 984, 1006, 1009, 1018, 1025, 1040, 1047, 1061, 1104, 1131, 1141, 1179, 1197, 1219, 1256, 1260, 1272, 1278, 1289, 1295, 1344, 1358, 1369, 1402, 1406, 1422, 1437, 1464, 1464, 1470, 1480, 1484, 1493, 1501, 1543, 1652, 1732, 2985, 3011, 3016, 3022, 3040, 3052, 3058, 3075, 3078, 3090, 3101, 3103, 3105, 3122, 3142, 3149, 3478, 3572, 3654, 3846, 3896
Zero-point energy: 814.8 kJ/mol
Entropy at 298.15 K (vibrations below 60 cm^-1 counted as 60): 615.4 J/(mol K)
Rotational constants (GHz): 0.700, 0.284, 0.232